## Bond dissociation enthalpy by substituent (computed, isolated molecules, 298.15 K, from a machine-learned potential, ±1.8 kJ/mol)

substituent: molecule, product, bond dissociation enthalpy (kJ/mol)
cyclopropyl: CC(C=O)CCC1CC1, C[CH]C=O + [CH2]CC1CC1, 328
carboxy: CC(C=O)CCC(=O)O, C[CH]C=O + [CH2]CC(=O)O, 329
vinyl: C=CCCC(C)C=O, [CH2]CC=C + C[CH]C=O, 330
phenyl: CC(C=O)CCc1ccccc1, C[CH]C=O + [CH2]Cc1ccccc1, 332
fluoro: CC(C=O)CCF, C[CH]C=O + [CH2]CF, 334